## Proton affinities, calculated (isolated molecules, 298.15 K, from a machine-learned potential, ±0.6 kcal/mol)

### COc1ccc(C(C)CN)cc1

ion formed: atom | proton affinity (kcal/mol)
- COc1ccc(C(C)C[NH3+])cc1: N | 226.5
- C[OH+]c1ccc(C(C)CN)cc1: O | 191.1

### O=C(O)C1CCCC(C(F)(F)F)O1

- OC(=[OH+])C1CCCC(C(F)(F)F)O1: O | 196.0
- O=C(O)C1CCCC(C(F)(F)F)[OH+]1: O | 189.9
- O=C([OH2+])C1CCCC(C(F)(F)F)O1: O | 176.5